Heats of reaction (calculated, gas phase, 298.15 K, machine-learned potential, ±3 kJ/mol):

reaction	ΔH (kJ/mol)	ΔG (kJ/mol)
NC(=O)CC(CO)OC(F)(F)F + ClCl ⇌ NC(=O)C(Cl)C(CO)OC(F)(F)F + Cl	-119	-113
NC(=O)CC(CO)OC(F)(F)F ⇌ C=C(CC(N)=O)OC(F)(F)F + O	42	-5
NC(=O)CC(CO)OC(F)(F)F ⇌ NC(=O)CC(C=O)OC(F)(F)F + [H][H]	88	49
NC(=O)CC(CO)OC(F)(F)F + C ⇌ CC(CO)OC(F)(F)F + CC(N)=O	9	-7
N#CCC(O)C(O)c1ccc(F)cc1 + ClCl ⇌ N#CCC(O)C(O)c1ccc(F)c(Cl)c1 + Cl	-109	-106
N#CCC(O)C(O)c1ccc(F)cc1 ⇌ N#CCC(O)=Cc1ccc(F)cc1 + O	28	-20
N#CCC(O)C(O)c1ccc(F)cc1 + O[N+](=O)[O-] ⇌ N#CCC(O)C(O)c1ccc(F)c([N+](=O)[O-])c1 + O	-91	-84
N#CCC(O)C(O)c1ccc(F)cc1 + ClCl ⇌ N#CCC(O)(Cl)C(O)c1ccc(F)cc1 + Cl	-137	-131
CC(=O)C(C)CCC1CC1 + CN ⇌ CN=C(C)C(C)CCC1CC1 + O	0	6
CC(=O)C(C)CCC1CC1 + ClCl ⇌ CC(=O)C(C)CCC1CC1Cl + Cl	-119	-116
CC(=O)C(C)CCC1CC1 + [H][H] ⇌ CC(O)C(C)CCC1CC1	-51	-13
CC(=O)C(C)CCC1CC1 + [H][H] ⇌ CCCCCC(C)C(C)=O	-150	-119
N#Cc1ccnc(Cl)c1 + C ⇌ C#N + Cc1ccnc(Cl)c1	19	14
N#Cc1ccnc(Cl)c1 + ClCl ⇌ N#Cc1ccnc(Cl)c1Cl + Cl	-104	-102
N#Cc1ccnc(Cl)c1 + O[N+](=O)[O-] ⇌ N#Cc1cc(Cl)ncc1[N+](=O)[O-] + O	-87	-81
N#Cc1ccnc(Cl)c1 + ClCl ⇌ N#Cc1cc(Cl)nc(Cl)c1 + Cl	-120	-117